## Bond strengths of CC(=S)CC(=O)O, calculated (isolated molecules, 298.15 K, ±0.019 eV)

| bond | radicals formed | bond dissociation enthalpy (eV) |
| --- | --- | --- |
| C-C | [CH3] + O=C(O)C[C]=S | 3.768 |
| C-C | C[C]=S + [CH2]C(=O)O | 3.410 |
| C-C | [CH2]C(C)=S + O=[C]O | 3.176 |
| C-O | CC(=S)C[C]=O + [OH] | 4.691 |
| C-H | [CH2]C(=S)CC(=O)O + [H] | 3.652 |
| C-H | CC(=S)[CH]C(=O)O + [H] | 3.552 |
| O-H | CC(=S)CC([O])=O + [H] | 4.797 |